# Bond strengths (computed, gas phase, 298.15 K, from a machine-learned potential, ±0.5 kcal/mol)

## CSCOC(=O)NCc1ccccc1

bond  radicals formed                                 bond dissociation enthalpy (kcal/mol)
C-H   CSCOC(=O)NCc1cc[c]cc1 + [H] (hydrogen atom)     112.8
C-H   CSCOC(=O)NCc1c[c]ccc1 + [H] (hydrogen atom)     112.5
C-H   CSCOC(=O)NCc1[c]cccc1 + [H] (hydrogen atom)     112.4
N-H   CSCOC(=O)[N]Cc1ccccc1 + [H] (hydrogen atom)     107.2
C-N   CSCO[C]=O + [NH]Cc1ccccc1                       102.3
C-O   CSC[O] + O=[C]NCc1ccccc1                        96.9
C-C   [CH2]NC(=O)OCSC + [c]1ccccc1 (phenyl radical)   96.6
C-H   CS[CH]OC(=O)NCc1ccccc1 + [H] (hydrogen atom)    94.8
C-H   [CH2]SCOC(=O)NCc1ccccc1 + [H] (hydrogen atom)   94.5
C-N   CSCOC([NH])=O + [CH2]c1ccccc1 (benzyl radical)  84.2
C-H   CSCOC(=O)N[CH]c1ccccc1 + [H] (hydrogen atom)    82.7
C-O   [CH2]SC + [O]C(=O)NCc1ccccc1                    81.3
C-S   [CH3] (methyl radical) + O=C(NCc1ccccc1)OC[S]   73.4
C-S   C[S] + [CH2]OC(=O)NCc1ccccc1                    72.2

## N#CCNC(=O)OCBr

bond  radicals formed                          bond dissociation enthalpy (kcal/mol)
N-H   N#CC[N]C(=O)OCBr + [H] (hydrogen atom)   110.8
C-C   [C]#N + [CH2]NC(=O)OCBr                  110.0
C-N   N#CC[NH] + O=[C]OCBr                     102.6
C-H   N#CCNC(=O)O[CH]Br + [H] (hydrogen atom)  100.0
C-O   N#CCN[C]=O + [O]CBr                      97.1
C-O   N#CCNC([O])=O + [CH2]Br                  88.8
C-H   N#C[CH]NC(=O)OCBr + [H] (hydrogen atom)  87.6
C-N   [CH2]C#N + [NH]C(=O)OCBr                 86.3
C-Br  [CH2]OC(=O)NCC#N + [Br] (bromine atom)   68.4

## N#CCNC(=O)OCCO

bond  radicals formed                              bond dissociation enthalpy (kcal/mol)
C-C   [C]#N + [CH2]NC(=O)OCCO                      110.0
N-H   N#CC[N]C(=O)OCCO + [H] (hydrogen atom)       109.6
O-H   N#CCNC(=O)OCC[O] + [H] (hydrogen atom)       106.8
C-N   N#CC[NH] + O=[C]OCCO                         101.8
C-O   N#CCN[C]=O + [O]CCO                          100.8
C-H   N#CCNC(=O)O[CH]CO + [H] (hydrogen atom)      99.9
C-O   [CH2]COC(=O)NCC#N + [OH] (hydroxyl radical)  95.8
C-O   N#CCNC([O])=O + [CH2]CO                      92.7
C-H   N#CCNC(=O)OC[CH]O + [H] (hydrogen atom)      91.1
C-C   [CH2]OC(=O)NCC#N + [CH2]O                    87.9
C-N   [CH2]C#N + [NH]C(=O)OCCO                     85.8
C-H   N#C[CH]NC(=O)OCCO + [H] (hydrogen atom)      85.6